Computed isomers (gas phase, 298.15 K, machine-learned potential, ±0.2 kcal/mol)

C17H27N3O3:

isomer	enthalpy above the lowest of these (kcal/mol)
COC(=O)N1CN[C@@H](CC[C@@H](N)c2ccccc2C)C[C@H]1OC	1.8
COC(=O)N1CN[C@@H](CC[C@H](N)c2ccccc2C)C[C@@H]1OC	1.2
COC(=O)N1CN[C@@H](CC[C@H](N)c2ccccc2C)C[C@H]1OC	1.1
COC(=O)N1CN[C@@H](CC[C@@H](N)c2ccccc2C)C[C@@H]1OC	0.0

C5H7NS:

isomer	enthalpy above the lowest of these (kcal/mol)
CS/C(C)=C\C#N	0.2
CS/C(C)=C/C#N	0.0